House of single atoms of Mg, Mg16, computed:

Start (Å):
Mg (-4.26, -0.07, 0.04); Mg (-2.16, -0.07, -0.05); Mg (-0.28, 0.02, 0.04); Mg (1.69, 0.01, -0.07); Mg (3.76, 0.02, 0.08); Mg (4.40, 1.42, -0.01); Mg (4.28, 3.48, 0.05); Mg (4.22, 5.47, 0.09); Mg (3.07, 7.02, -0.01); Mg (1.66, 8.40, -0.01); Mg (0.15, 9.79, -0.05); Mg (-1.24, 8.74, 0.15); Mg (-2.68, 7.35, 0.01); Mg (-4.15, 5.96, -0.00); Mg (-4.32, 4.17, 0.02); Mg (-4.30, 1.99, -0.09)

Relaxed: Mg16
Energy released: 47.1 eV, ±2%

Heated to 2200 K, 1.5 ps at each temperature: Mg9 and 7 Mg